Computed geometry (gas phase, Å, at the energy minimum)

48
C15H24N5OPS2
H -2.0377 -2.4002 -2.4533
H 1.6090 2.6847 -0.0544
H -0.7850 2.9211 -0.0108
C 1.3948 -1.5754 -3.7535
C -2.3084 0.5451 1.8781
C 2.1942 3.3133 1.9040
H 3.1542 3.7043 1.5678
C 0.0625 -4.3142 0.3363
S -5.6344 2.3864 2.0997
C 2.1982 0.1347 -0.2761
H 1.2773 -2.9508 -1.4517
P -0.0984 -1.0079 -2.8401
N -5.2914 2.0636 0.5100
O -1.9104 0.2969 2.9927
C 0.2974 -3.0053 0.4163
H -0.6031 -3.4166 -2.6954
H 1.7479 -2.5623 -3.4516
H -0.0298 -2.4396 1.2800
C 1.0389 -2.2555 -0.6473
H 2.6958 0.4619 -1.1906
H -1.9435 0.6994 -0.2222
N -4.1605 1.4386 0.4536
H 3.6408 1.3588 0.7742
H 2.3310 2.8929 2.9017
C -1.5581 0.1519 0.6352
H 0.3970 -4.8906 -0.5172
H 1.5051 4.1547 1.9856
C 1.6714 2.2492 0.9506
N -0.8054 2.7246 0.9837
N 0.3253 -1.1101 -1.1851
C 0.2577 1.7868 1.3517
C 2.6034 1.0420 0.8880
C 0.6753 0.1340 -0.5132
H -0.6714 3.6083 1.4574
H 0.4109 0.9447 -1.1988
N -4.3181 1.7073 2.7259
C -1.1187 -2.5136 -3.0256
H -1.3783 -2.6254 -4.0789
H -1.7550 -0.9066 0.4458
H 0.3176 -0.3434 1.5425
C -3.6254 1.2478 1.6996
H 2.2017 -0.8550 -3.6219
H 0.2276 1.7172 2.4417
S 2.6325 -1.6053 0.0244
H 1.1445 -1.6108 -4.8149
H -0.4611 -4.8432 1.1187
C -0.0597 0.3700 0.8077
H 2.5416 0.4916 1.8300

Structure: C=C[C@@H]1S[C@@H]2C[C@H](C)[C@@H](N)[C@@H](CC(=O)c3nnsn3)[C@@H]2N1P(C)C

18
C7H8BrNS
H 0.8590 1.0675 0.8809
C 1.6308 0.2905 -0.9421
H -1.4616 0.6225 1.7953
C 0.6590 0.2517 0.1869
Br -1.2582 2.1997 -0.6780
C -1.6212 -0.1060 1.0012
H -1.4524 -2.2559 0.7689
H -2.6852 -0.1589 0.7795
H -1.2148 -1.6899 2.4331
H 3.2996 1.1960 -1.8477
C 2.6076 1.1921 -1.0188
H 1.5137 -0.4702 -1.7049
H 2.7365 1.9474 -0.2551
C -0.8200 0.3556 -0.2138
C -1.0398 -1.4606 1.3857
N -1.3836 -1.1622 -2.2725
C -1.1284 -0.4739 -1.3787
S 0.7589 -1.3453 1.0804

Structure: C=C[C@@H]1SCC[C@]1(Br)C#N

26
C9H16S
H 0.8478 -0.7080 3.3655
H -0.0961 -0.1470 -2.5109
C 1.5033 0.5220 1.7859
H 2.1962 -1.5122 -2.5232
H -2.9333 -0.7305 0.7017
C 0.2382 0.2448 -0.3867
H -1.4680 2.3310 -0.8831
S 2.6768 -0.8686 -0.2545
H 0.7057 -1.3010 1.0573
H 0.0218 -1.5886 -1.4962
H 0.6394 1.2459 -0.5879
H -1.4285 -1.6283 0.8555
H -2.1383 -1.3547 -0.7365
C 1.1603 -0.3926 0.6604
H -2.9766 1.5497 -0.4058
C 0.4183 -0.5844 -1.6544
C -1.9610 -0.9035 0.2405
H 2.2921 0.2474 -2.3604
H -2.0848 0.9553 -1.8013
C 1.9176 -0.6656 -1.9006
H -1.1409 0.8694 1.0992
H 1.5458 0.9330 3.8527
H 1.9589 1.4658 1.5053
C -1.9757 1.3701 -0.7980
C -1.2043 0.4144 0.1062
C 1.2856 0.2364 3.0693

Structure: C=C[C@@H]1SCC[C@H]1C(C)C